Proton affinities, calculated (gas phase, 298.15 K, from a machine-learned potential, ±2 kJ/mol):

NCCNC(=O)C(N)O:

{"ion_formed": "NC(O)C(=O)NCC[NH3+]", "atom": "N", "proton_affinity_kj_per_mol": 961.2}
{"ion_formed": "NCCNC(=O)C([NH3+])O", "atom": "N", "proton_affinity_kj_per_mol": 938.1}

C=CCC(O)(C#N)SC:

{"ion_formed": "C=CCC(O)(C#N)[SH+]C", "atom": "S", "proton_affinity_kj_per_mol": 803.6}
{"ion_formed": "C=CCC(O)(C#[NH+])SC", "atom": "N", "proton_affinity_kj_per_mol": 799.8}

C=Cc1ccncc1F:

{"ion_formed": "C=Cc1cc[nH+]cc1F", "atom": "N", "proton_affinity_kj_per_mol": 923.2}

O=CC=Cc1cccs1:

{"ion_formed": "[OH+]=CC=Cc1cccs1", "atom": "O", "proton_affinity_kj_per_mol": 883.7}